Tautomeric equilibria (computed, isolated molecules, 298.15 K, machine-learned potential, ±0.016 eV)

| tautomer A | tautomer B | ΔH (A to B) (eV) | ΔG (A to B) (eV) | B at equilibrium (%) |
| --- | --- | --- | --- | --- |
| C#CC(Cl)CCC=O | C#CC(Cl)CC=CO | 0.396 | 0.382 | <1 |